**Conformers (calculated, isolated molecules, atoms numbered as in the SMILES, hydrogens last, machine-learned potential, ±0.1 kcal/mol)**

C=CO[C@H](C=O)/C=C\c1ccc([N+](=O)[O-])cc1

conformer	shape	energy above the lowest (kcal/mol)
1	C1-C2-O3-C4 -1°; C2-O3-C4-C5 -70°; O3-C4-C5-O6 155°; O3-C4-C7-C8 -138°; C7-C8-C9-C10 -41°	0.00
2	C1-C2-O3-C4 -2°; C2-O3-C4-C5 -70°; O3-C4-C5-O6 153°; O3-C4-C7-C8 -100°; C7-C8-C9-C10 -142°	1.63
3	C1-C2-O3-C4 -172°; C2-O3-C4-C5 -169°; O3-C4-C5-O6 168°; O3-C4-C7-C8 -135°; C7-C8-C9-C10 -42°	1.96
4	C1-C2-O3-C4 -4°; C2-O3-C4-C5 -163°; O3-C4-C5-O6 166°; O3-C4-C7-C8 13°; C7-C8-C9-C10 52°	3.42

C#C/C=C(/C)C=C

conformer	shape	energy above the lowest (kcal/mol)
1	C3-C4-C6-C7 180°	0.00
2	C3-C4-C6-C7 -33°	3.92

FC(F)c1occc1Br

conformer	shape	energy above the lowest (kcal/mol)
1	F1-C2-C4-O5 -60°	0.00
2	F1-C2-C4-O5 -121°	1.18

CO[C@]1(OC(F)(F)F)C[C@H](C(C)C)N1

conformer	shape	energy above the lowest (kcal/mol)
1	C1-O2-C3-O4 -74°; O2-C3-O4-C5 -48°; C3-O4-C5-F6 -40°; C9-C10-C11-C12 -167°	0.00
2	C1-O2-C3-O4 -74°; O2-C3-O4-C5 -49°; C3-O4-C5-F6 82°; C9-C10-C11-C12 72°	1.08
3	C1-O2-C3-O4 179°; O2-C3-O4-C5 -51°; C3-O4-C5-F6 85°; C9-C10-C11-C12 -166°	1.71
4	C1-O2-C3-O4 -72°; O2-C3-O4-C5 159°; C3-O4-C5-F6 171°; C9-C10-C11-C12 70°	1.93
5	C1-O2-C3-O4 57°; O2-C3-O4-C5 152°; C3-O4-C5-F6 -75°; C9-C10-C11-C12 -166°	2.55

CO[C@]1(OC(F)(F)F)C[C@@H](C(C)C)N1

conformer	shape	energy above the lowest (kcal/mol)
1	C1-O2-C3-O4 54°; O2-C3-O4-C5 87°; C3-O4-C5-F6 -156°; C9-C10-C11-C12 -70°	0.00
2	C1-O2-C3-O4 57°; O2-C3-O4-C5 152°; C3-O4-C5-F6 50°; C9-C10-C11-C12 -70°	0.06
3	C1-O2-C3-O4 -62°; O2-C3-O4-C5 155°; C3-O4-C5-F6 171°; C9-C10-C11-C12 -70°	0.48
4	C1-O2-C3-O4 -67°; O2-C3-O4-C5 -55°; C3-O4-C5-F6 -40°; C9-C10-C11-C12 -70°	0.58
5	C1-O2-C3-O4 57°; O2-C3-O4-C5 151°; C3-O4-C5-F6 172°; C9-C10-C11-C12 172°	1.40

CC(C)C[P@](C)[C@H](Nc1ccccn1)[N+](=O)[O-]

conformer	shape	energy above the lowest (kcal/mol)
1	C1-C2-C4-P5 -176°; C2-C4-P5-C6 170°; C4-P5-C7-N8 -99°; P5-C7-N8-C9 174°; C7-N8-C9-C10 167°	0.00
2	C1-C2-C4-P5 -62°; C2-C4-P5-C6 -165°; C4-P5-C7-N8 -171°; P5-C7-N8-C9 173°; C7-N8-C9-C10 168°	0.01
3	C1-C2-C4-P5 168°; C2-C4-P5-C6 -80°; C4-P5-C7-N8 -172°; P5-C7-N8-C9 173°; C7-N8-C9-C10 168°	0.15
4	C1-C2-C4-P5 -60°; C2-C4-P5-C6 -165°; C4-P5-C7-N8 -176°; P5-C7-N8-C9 172°; C7-N8-C9-C10 168°	0.46
5	C1-C2-C4-P5 -67°; C2-C4-P5-C6 -101°; C4-P5-C7-N8 -82°; P5-C7-N8-C9 173°; C7-N8-C9-C10 166°	0.83